# Dissociation curves (computed, gas phase, molecules kept rigid in the shapes that they have in contact, zero with the same shapes far apart, machine-learned potential, ±0.4 kJ/mol)

## NCC(=O)Br and Cl (hydrogen chloride), N···H

{"distance_angstrom": 1.41, "interaction_energy_kj_per_mol": -11}
{"distance_angstrom": 1.61, "interaction_energy_kj_per_mol": -29}
{"distance_angstrom": 1.81, "interaction_energy_kj_per_mol": -33}
{"distance_angstrom": 2.01, "interaction_energy_kj_per_mol": -31}
{"distance_angstrom": 2.21, "interaction_energy_kj_per_mol": -27}
{"distance_angstrom": 2.51, "interaction_energy_kj_per_mol": -20}
{"distance_angstrom": 2.81, "interaction_energy_kj_per_mol": -14}
{"distance_angstrom": 3.31, "interaction_energy_kj_per_mol": -8}
{"distance_angstrom": 3.81, "interaction_energy_kj_per_mol": -4}
{"distance_angstrom": 4.81, "interaction_energy_kj_per_mol": -2}
{"distance_angstrom": 5.81, "interaction_energy_kj_per_mol": -1}
{"distance_angstrom": 7.81, "interaction_energy_kj_per_mol": 0}

## C[C@@H]1CO1 and C=O (formaldehyde), O···C

{"distance_angstrom": 2.30, "interaction_energy_kj_per_mol": -10}
{"distance_angstrom": 2.50, "interaction_energy_kj_per_mol": -19}
{"distance_angstrom": 2.70, "interaction_energy_kj_per_mol": -21}
{"distance_angstrom": 2.90, "interaction_energy_kj_per_mol": -20}
{"distance_angstrom": 3.10, "interaction_energy_kj_per_mol": -17}
{"distance_angstrom": 3.40, "interaction_energy_kj_per_mol": -13}
{"distance_angstrom": 3.70, "interaction_energy_kj_per_mol": -10}
{"distance_angstrom": 4.20, "interaction_energy_kj_per_mol": -6}
{"distance_angstrom": 4.70, "interaction_energy_kj_per_mol": -4}
{"distance_angstrom": 5.70, "interaction_energy_kj_per_mol": -2}
{"distance_angstrom": 6.70, "interaction_energy_kj_per_mol": -1}
{"distance_angstrom": 8.70, "interaction_energy_kj_per_mol": 0}

## Br (hydrogen bromide) and c1ccsc1 (thiophene), Br···S

{"distance_angstrom": 3.73, "interaction_energy_kj_per_mol": -9}
{"distance_angstrom": 3.93, "interaction_energy_kj_per_mol": -15}
{"distance_angstrom": 4.13, "interaction_energy_kj_per_mol": -16}
{"distance_angstrom": 4.33, "interaction_energy_kj_per_mol": -15}
{"distance_angstrom": 4.53, "interaction_energy_kj_per_mol": -13}
{"distance_angstrom": 4.83, "interaction_energy_kj_per_mol": -10}
{"distance_angstrom": 5.13, "interaction_energy_kj_per_mol": -8}
{"distance_angstrom": 5.63, "interaction_energy_kj_per_mol": -5}
{"distance_angstrom": 6.13, "interaction_energy_kj_per_mol": -3}
{"distance_angstrom": 7.13, "interaction_energy_kj_per_mol": -1}
{"distance_angstrom": 8.13, "interaction_energy_kj_per_mol": -1}
{"distance_angstrom": 10.13, "interaction_energy_kj_per_mol": 0}